## Calculated isomers (gas phase, 298.15 K)

### C6H12O4S (±0.5 kcal/mol)

isomer	ΔH relative to the lowest isomer listed (kcal/mol)
CO[C@@](O)(CCC(=O)O)SC	0.0
CC[C@@H](O)C(=O)CS(C)(=O)=O	15.3
COC(=O)[C@@](O)(CSC)OC	16.7
C=CCCC(O)(O)S(C)(=O)=O	24.9
C=C[C@@](O)(CS(C)(=O)=O)OC	32.2
COC[C@@H](O)C(=O)C[S@](C)=O	40.3

### C14H18N2O3 (±0.3 kcal/mol)

isomer	ΔH relative to the lowest isomer listed (kcal/mol)
O=C(O)C[C@@H]1CCCC[C@H]1/N=N/c1ccc(O)cc1	0.0
O=C(O)C[C@@H]1CCCC[C@@H]1/N=N/c1ccc(O)cc1	1.0

### C4H5BF3NO3 (±0.2 kcal/mol)

isomer	ΔH relative to the lowest isomer listed (kcal/mol)
O=C1N[C@@H](C(F)(F)F)[C@@H]1B(O)O	0.0
O=C1N[C@@H](C(F)(F)F)[C@H]1B(O)O	0.8

### C8H10O2 (±0.2 kcal/mol)

isomer	ΔH relative to the lowest isomer listed (kcal/mol)
C=CC/C=C/C=C/C(=O)O	0.0
C=CC/C=C\C=C\C(=O)O	1.3
C=CC/C=C/C=C\C(=O)O	1.3
C=CC/C=C\C=C/C(=O)O	3.3

### C4H7FO3 (±0.4 kcal/mol)

isomer	ΔH relative to the lowest isomer listed (kcal/mol)
CC(=O)CC(O)(O)F	0.0
O=C(O)C[C@@H](O)CF	5.5
CCOC(=O)OCF	10.5
CCOC(=O)[C@@H](O)F	11.3
C[C@@H](O)C(=O)OCF	13.6
O=C(CCO)OCF	14.7
COC(=O)OCCF	16.8
CC(=O)C(O)(O)CF	17.1
O=C(CCF)C(O)O	22.2
COCC(=O)OCF	29.2
COCOC(=O)CF	30.1
O=C(CCCF)OO	66.4

### C9H16O (±0.5 kcal/mol)

isomer	ΔH relative to the lowest isomer listed (kcal/mol)
CO[C@@H]1C[C@H]2CCC[C@@H]1C2	0.0
C=CCCC(=O)CC(C)C	5.2
CC(=O)[C@@H]1CC[C@H]1C(C)C	5.6
CC(=O)[C@@H](C)CCC1CC1	11.7
CC[C@@H](O)/C=C/C1CCC1	25.1
CC(C)(C)C#CCCCO	29.1

### C16H22OS (±0.3 kcal/mol)

isomer	ΔH relative to the lowest isomer listed (kcal/mol)
c1ccc(SC[C@@]23CCCCC[C@@H]2CCO3)cc1	0.0
c1ccc(SC[C@@]23CCCCC[C@H]2CCO3)cc1	1.5

### C16H20O (±0.3 kcal/mol)

isomer	ΔH relative to the lowest isomer listed (kcal/mol)
CC(=O)C[C@@H]1CCC=C[C@H]1c1ccc(C)cc1	0.0
CC(=O)C[C@@H]1CCC=C[C@@H]1c1ccc(C)cc1	0.1